**Geometry of CN(C)CN(C=O)Cc1ccc(C(F)(F)F)cc1, C12H15F3N2O, computed (gas phase, Å, at the energy minimum)**

33
C12H15F3N2O
C -1.617 -2.430 2.019
C -0.290 -2.199 2.379
H 1.355 -0.824 2.284
H 0.528 0.974 -4.073
C 1.374 2.853 -2.333
H 0.874 3.712 -2.777
F -1.453 -4.754 2.330
H 0.290 -0.163 -1.465
H 1.921 0.311 -1.978
C -0.206 1.381 -3.360
H -3.353 -1.667 1.022
C -2.327 -1.480 1.300
C 0.325 -1.014 2.010
H 3.372 0.712 -0.507
H -2.248 0.451 0.366
F -2.652 -3.659 3.738
H 0.253 -2.946 2.940
N 1.383 0.954 -0.096
C 1.015 0.655 -1.455
H -0.690 2.238 -3.825
H 2.185 2.535 -3.007
C -0.377 -0.050 1.282
C 0.319 1.219 0.860
O 3.045 1.069 1.466
C 2.674 0.910 0.319
F -3.373 -3.976 1.736
N 0.405 1.794 -2.109
H -0.961 0.620 -3.169
H 1.811 3.162 -1.387
C -2.276 -3.705 2.451
H -0.387 1.904 0.393
H 0.781 1.704 1.717
C -1.701 -0.291 0.932

Rotational constants (GHz): 0.815, 0.180, 0.160